## Enthalpies of homolysis (computed, gas phase, 298.15 K, from a machine-learned potential, ±0.4 kcal/mol)

### CC#CCC(O)=NC

| bond | radicals formed | enthalpy of homolysis (kcal/mol) |
| --- | --- | --- |
| C-C | [CH3] + [C]#CCC(O)=NC | 126.2 |
| C-C | [C]#CC + [CH2]C(O)=NC | 115.3 |
| C-C | [CH2]C#CC + CN=[C]O | 81.6 |
| C-O | CC#CC[C]=NC + [OH] | 106.0 |
| C-N | CC#CCC(=[N])O + [CH3] | 80.7 |
| C-H | [CH2]C#CCC(O)=NC + [H] | 91.6 |
| C-H | CC#C[CH]C(O)=NC + [H] | 81.6 |
| O-H | CC#CCC([O])=NC + [H] | 93.8 |
| C-H | [CH2]N=C(O)CC#CC + [H] | 89.3 |

### FC(F)CC=CS

| bond | radicals formed | enthalpy of homolysis (kcal/mol) |
| --- | --- | --- |
| C-F | [F] + F[CH]CC=CS | 121.9 |
| C-C | F[CH]F + [CH2]C=CS | 78.6 |
| C-C | [CH2]C(F)F + [CH]=CS | 103.4 |
| C-S | [CH]=CCC(F)F + [SH] | 86.9 |
| C-H | F[C](F)CC=CS + [H] | 102.2 |
| C-H | FC(F)[CH]C=CS + [H] | 86.3 |
| C-H | FC(F)C[C]=CS + [H] | 109.1 |
| C-H | FC(F)CC=[C]S + [H] | 105.2 |
| S-H | FC(F)CC=C[S] + [H] | 80.5 |